# Computed conformers (gas phase, atoms numbered as in the SMILES, hydrogens last, machine-learned potential, ±0.4 kJ/mol)

## c1cc2c(nn1)[C@@H](CCC[C@H]1CCc3conc3C1)OCC2

conformer: shape, energy above the lowest (kJ/mol)
- 1: C4-C7-C8-C9 60°; C7-C8-C9-C10 -178°; C8-C9-C10-C11 -178°; C9-C10-C11-C12 -55°, 0.00
- 2: C4-C7-C8-C9 -175°; C7-C8-C9-C10 177°; C8-C9-C10-C11 175°; C9-C10-C11-C12 57°, 0.77
- 3: C4-C7-C8-C9 -176°; C7-C8-C9-C10 -180°; C8-C9-C10-C11 -177°; C9-C10-C11-C12 -55°, 2.25
- 4: C4-C7-C8-C9 -176°; C7-C8-C9-C10 -180°; C8-C9-C10-C11 -56°; C9-C10-C11-C12 180°, 2.98
- 5: C4-C7-C8-C9 175°; C7-C8-C9-C10 59°; C8-C9-C10-C11 174°; C9-C10-C11-C12 67°, 3.44

## NC(=O)[C@@H]1CC[C@@H](CO)[C@@H]1C(=O)Cc1nc2c(o1)CCCC2

- 1: H23-N1-C2-O3 159°; N1-C2-C4-C5 -121°; C6-C7-C8-O9 59°; C7-C8-O9-H33 -70°; C7-C10-C11-O12 18°; hydrogen bond N1-H···N15 2.20 Å, 0.00
- 2: H23-N1-C2-O3 8°; N1-C2-C4-C5 -147°; C6-C7-C8-O9 172°; C7-C8-O9-H33 55°; C7-C10-C11-O12 -32°, 3.70
- 3: H23-N1-C2-O3 20°; N1-C2-C4-C5 -156°; C6-C7-C8-O9 175°; C7-C8-O9-H33 -179°; C7-C10-C11-O12 -177°; hydrogen bond N1-H···O12 2.21 Å, 7.19
- 4: H23-N1-C2-O3 16°; N1-C2-C4-C5 -173°; C6-C7-C8-O9 179°; C7-C8-O9-H33 -175°; C7-C10-C11-O12 150°; hydrogen bond N1-H···O12 2.18 Å, 7.88
- 5: H23-N1-C2-O3 171°; N1-C2-C4-C5 -167°; C6-C7-C8-O9 -70°; C7-C8-O9-H33 57°; C7-C10-C11-O12 175°, 12.18

## NC(=O)[C@@H]1CC[C@@H](CO)[C@H]1C(=O)Cc1nc2c(o1)CCCC2

- 1: H23-N1-C2-O3 176°; N1-C2-C4-C5 -54°; C6-C7-C8-O9 58°; C7-C8-O9-H33 77°; C7-C10-C11-O12 76°; hydrogen bond O9-H···O12 1.97 Å, 0.00
- 2: H23-N1-C2-O3 10°; N1-C2-C4-C5 -167°; C6-C7-C8-O9 180°; C7-C8-O9-H33 168°; C7-C10-C11-O12 75°; hydrogen bond N1-H···N15 2.10 Å, 2.34
- 3: H23-N1-C2-O3 168°; N1-C2-C4-C5 -148°; C6-C7-C8-O9 57°; C7-C8-O9-H33 78°; C7-C10-C11-O12 90°; hydrogen bond O9-H···O12 2.10 Å, 3.35
- 4: H23-N1-C2-O3 5°; N1-C2-C4-C5 -50°; C6-C7-C8-O9 63°; C7-C8-O9-H33 81°; C7-C10-C11-O12 68°; hydrogen bond O9-H···O12 2.02 Å, 10.31
- 5: H23-N1-C2-O3 -7°; N1-C2-C4-C5 -162°; C6-C7-C8-O9 60°; C7-C8-O9-H33 82°; C7-C10-C11-O12 93°; hydrogen bond O9-H···O12 2.21 Å, 12.72